Calculated vibrations (gas phase, harmonic)

O=C(/C=C(\O)CO)CC1CC1, C8H12O3:

Harmonic vibrations (cm^-1): 30, 42, 65, 86, 144, 176, 217, 283, 318, 363, 372, 375, 425, 527, 603, 720, 757, 780, 793, 824, 848, 902, 918, 952, 953, 975, 1007, 1012, 1053, 1080, 1090, 1101, 1138, 1189, 1202, 1221, 1225, 1250, 1280, 1321, 1360, 1404, 1416, 1438, 1467, 1475, 1482, 1502, 1519, 1657, 1700, 3008, 3046, 3110, 3129, 3145, 3150, 3152, 3165, 3218, 3232, 3245, 3823
Zero-point energy: 505.2 kJ/mol
Entropy at 298.15 K (vibrations below 60 cm^-1 counted as 60): 446.2 J/(mol K)
Rotational constants (GHz): 2.881, 0.462, 0.436

COC(=O)c1nncc(C(C)=O)c1C(=O)OC, C10H10N2O5:

Harmonic vibrations (cm^-1): 26, 37, 60, 71, 108, 120, 132, 147, 156, 164, 176, 189, 210, 248, 268, 293, 310, 348, 354, 395, 416, 510, 536, 599, 608, 630, 734, 745, 770, 793, 833, 858, 885, 946, 984, 1003, 1025, 1046, 1088, 1139, 1162, 1184, 1185, 1209, 1221, 1231, 1276, 1305, 1338, 1391, 1398, 1463, 1477, 1479, 1487, 1494, 1497, 1498, 1505, 1506, 1590, 1599, 1761, 1786, 1802, 3047, 3069, 3070, 3119, 3153, 3156, 3170, 3187, 3189, 3202
Zero-point energy: 521.4 kJ/mol
Entropy at 298.15 K (vibrations below 60 cm^-1 counted as 60): 551.2 J/(mol K)
Rotational constants (GHz): 0.696, 0.402, 0.274

O=C(N[C@H]1CCCCS1)c1ccnnc1, C10H13N3OS:

Harmonic vibrations (cm^-1): 26, 40, 54, 86, 130, 154, 211, 219, 254, 328, 339, 372, 376, 388, 404, 473, 481, 505, 617, 662, 673, 700, 739, 750, 773, 810, 838, 874, 896, 914, 943, 974, 988, 991, 1000, 1017, 1062, 1068, 1099, 1117, 1126, 1156, 1164, 1171, 1194, 1258, 1275, 1286, 1304, 1320, 1337, 1354, 1378, 1385, 1392, 1404, 1471, 1474, 1483, 1491, 1499, 1515, 1594, 1632, 1738, 3030, 3034, 3040, 3049, 3062, 3081, 3089, 3107, 3107, 3186, 3202, 3213, 3623
Zero-point energy: 595.6 kJ/mol
Entropy at 298.15 K (vibrations below 60 cm^-1 counted as 60): 486.4 J/(mol K)
Rotational constants (GHz): 1.224, 0.264, 0.249

CC[C@H]1CCC[C@@H](S(C)(=O)=O)O1, C8H16O3S:

Harmonic vibrations (cm^-1): 44, 76, 99, 126, 131, 183, 197, 234, 243, 265, 286, 317, 348, 383, 460, 470, 494, 509, 546, 556, 767, 773, 800, 846, 877, 906, 929, 961, 971, 978, 993, 1024, 1063, 1076, 1126, 1141, 1155, 1168, 1181, 1210, 1235, 1283, 1289, 1309, 1324, 1340, 1347, 1374, 1377, 1382, 1392, 1405, 1416, 1427, 1456, 1463, 1478, 1486, 1492, 1504, 1505, 1515, 2954, 2993, 3029, 3036, 3041, 3042, 3058, 3066, 3082, 3090, 3095, 3115, 3117, 3132, 3169, 3189
Zero-point energy: 633.6 kJ/mol
Entropy at 298.15 K (vibrations below 60 cm^-1 counted as 60): 468.7 J/(mol K)
Rotational constants (GHz): 1.224, 0.606, 0.456

COc1c(Cl)[nH]c(C#Cc2cccn2P(C)C)c1Cl, C13H13Cl2N2OP:

Harmonic vibrations (cm^-1): 6, 32, 39, 60, 68, 84, 99, 116, 128, 154, 159, 174, 180, 193, 198, 227, 242, 254, 279, 282, 339, 341, 375, 385, 406, 439, 448, 480, 572, 612, 613, 650, 653, 656, 666, 698, 722, 726, 745, 822, 833, 836, 880, 888, 899, 912, 978, 1015, 1035, 1078, 1086, 1156, 1171, 1181, 1207, 1221, 1231, 1285, 1320, 1325, 1333, 1354, 1426, 1443, 1457, 1466, 1468, 1469, 1469, 1480, 1486, 1501, 1511, 1546, 1589, 1632, 2270, 3030, 3038, 3039, 3105, 3123, 3124, 3147, 3149, 3159, 3248, 3257, 3272, 3679
Zero-point energy: 616.8 kJ/mol
Entropy at 298.15 K (vibrations below 60 cm^-1 counted as 60): 627.4 J/(mol K)
Rotational constants (GHz): 0.556, 0.138, 0.116